**Calculated bond dissociation enthalpies (gas phase, 298.15 K, some bonds left out, ±2 kJ/mol)**

**CC(CN)CS(C)(=O)=O**

bond: radicals formed, bond dissociation enthalpy (kJ/mol)
C-S: CC(CN)C[S](=O)=O + [CH3], 299
C-S: [CH2]C(C)CN + C[S](=O)=O, 309
C-C: C[CH]CS(C)(=O)=O + [CH2]N, 337
C-C: [CH3] + CS(=O)(=O)C[CH]CN, 366
C-N: [CH2]C(C)CS(C)(=O)=O + [NH2], 369
C-C: C[CH]CN + [CH2]S(C)(=O)=O, 391
C-H: CC([CH]N)CS(C)(=O)=O + [H], 393
C-H: C[C](CN)CS(C)(=O)=O + [H], 396
C-H: CC([CH]S(C)(=O)=O)CN + [H], 421
N-H: CC(C[NH])CS(C)(=O)=O + [H], 421
C-H: [CH2]C(CN)CS(C)(=O)=O + [H], 431
C-H: [CH2]S(=O)(=O)CC(C)CN + [H], 438

**CC(CN)S(C)=O**

C-S: CC(CN)[S]=O + [CH3], 228
C-S: C[CH]CN + C[S]=O, 228
C-C: C[CH]S(C)=O + [CH2]N, 339
C-N: [CH2]C(C)S(C)=O + [NH2], 357
C-C: [CH3] + CS(=O)[CH]CN, 369
C-H: CC([CH]N)S(C)=O + [H], 371
C-H: C[C](CN)S(C)=O + [H], 404
C-H: [CH2]C(CN)S(C)=O + [H], 419
N-H: CC(C[NH])S(C)=O + [H], 422
C-H: [CH2]S(=O)C(C)CN + [H], 424

**CC(CN)c1ccco1**

C-C: C[CH]c1ccco1 + [CH2]N, 282
C-C: [CH3] + NC[CH]c1ccco1, 316
C-H: C[C](CN)c1ccco1 + [H], 354
C-N: [CH2]C(C)c1ccco1 + [NH2], 366
C-H: CC([CH]N)c1ccco1 + [H], 387
N-H: CC(C[NH])c1ccco1 + [H], 419
C-H: [CH2]C(CN)c1ccco1 + [H], 428
C-C: C[CH]CN + [c]1ccco1, 468
C-H: CC(CN)c1cc[c]o1 + [H], 500
C-H: CC(CN)c1c[c]co1 + [H], 501
C-H: CC(CN)c1[c]cco1 + [H], 502

**CC(CN)c1cccs1**

C-C: C[CH]c1cccs1 + [CH2]N, 283
C-C: [CH3] + NC[CH]c1cccs1, 317
C-H: C[C](CN)c1cccs1 + [H], 355
C-N: [CH2]C(C)c1cccs1 + [NH2], 365
C-H: CC([CH]N)c1cccs1 + [H], 387
N-H: CC(C[NH])c1cccs1 + [H], 420
C-H: [CH2]C(CN)c1cccs1 + [H], 426
C-C: C[CH]CN + [c]1cccs1, 453
C-H: CC(CN)c1c[c]cs1 + [H], 482
C-H: CC(CN)c1[c]ccs1 + [H], 483
C-H: CC(CN)c1cc[c]s1 + [H], 491

**CC([SiH3])CN**

C-C: C[CH][SiH3] + [CH2]N, 326
C-Si: C[CH]CN + [SiH3], 348
C-N: [CH2]C(C)[SiH3] + [NH2], 350
C-C: [CH3] + NC[CH][SiH3], 353
C-H: CC([SiH3])[CH]N + [H], 381
Si-H: CC([SiH2])CN + [H], 388
C-H: C[C]([SiH3])CN + [H], 392
C-H: [CH2]C([SiH3])CN + [H], 416
N-H: CC([SiH3])C[NH] + [H], 418

**CCC(CN)CC(N)=O**

C-C: CC[CH]CC(N)=O + [CH2]N, 348
C-C: [CH2]C + NC[CH]CC(N)=O, 361
C-C: CC[CH]CN + [CH2]C(N)=O, 363
C-N: [CH2]C(CC)CC(N)=O + [NH2], 364
C-C: [CH3] + [CH2]C(CN)CC(N)=O, 370
C-C: [CH2]C(CC)CN + N[C]=O, 372
C-H: CCC([CH]N)CC(N)=O + [H], 388
C-H: CC[C](CN)CC(N)=O + [H], 402
C-H: CCC([CH]C(N)=O)CN + [H], 402
C-H: C[CH]C(CN)CC(N)=O + [H], 410
C-N: CCC(CN)C[C]=O + [NH2], 416
N-H: CCC(C[NH])CC(N)=O + [H], 418
N-H: CCC(CN)CC([NH])=O + [H], 474

**CCC(CN)CCCl**

C-C: CC[CH]CCCl + [CH2]N, 339
C-N: [CH2]C(CC)CCCl + [NH2], 358
C-Cl: [CH2]CC(CC)CN + [Cl], 359
C-C: [CH2]C + NC[CH]CCCl, 365
C-C: CC[CH]CN + [CH2]CCl, 368
C-C: [CH3] + [CH2]C(CN)CCCl, 370
C-C: [CH2]C(CC)CN + [CH2]Cl, 371
C-H: CCC([CH]N)CCCl + [H], 383
C-H: CCC(CN)C[CH]Cl + [H], 407
C-H: CCC([CH]CCl)CN + [H], 408
C-H: CC[C](CN)CCCl + [H], 410
C-H: C[CH]C(CN)CCCl + [H], 410
N-H: CCC(C[NH])CCCl + [H], 415
C-H: [CH2]CC(CN)CCCl + [H], 422

**CCC(Cl)CN**

C-C: CC[CH]Cl + [CH2]N, 344
C-N: [CH2]C(Cl)CC + [NH2], 361
C-Cl: CC[CH]CN + [Cl], 364
C-C: [CH2]C + NC[CH]Cl, 371
C-C: [CH3] + [CH2]C(Cl)CN, 375
C-H: CCC(Cl)[CH]N + [H], 377
C-H: CC[C](Cl)CN + [H], 407
C-H: C[CH]C(Cl)CN + [H], 409
N-H: CCC(Cl)C[NH] + [H], 420
C-H: [CH2]CC(Cl)CN + [H], 426